# Bond dissociation enthalpy by substituent, computed (gas phase, 298.15 K, machine-learned potential, ±0.6 kcal/mol)

{"substituent": "dimethylamino", "molecule": "CN(C)c1cccc2ccc(S)cc12", "product": "CN(C)c1c[c]cc2ccc(S)cc12 + [H]", "bond_dissociation_enthalpy_kcal_per_mol": 112.4}
{"substituent": "methoxy", "molecule": "COc1cccc2ccc(S)cc12", "product": "COc1c[c]cc2ccc(S)cc12 + [H]", "bond_dissociation_enthalpy_kcal_per_mol": 112.7}
{"substituent": "cyclopropyl", "molecule": "Sc1ccc2cccc(C3CC3)c2c1", "product": "Sc1ccc2c[c]cc(C3CC3)c2c1 + [H]", "bond_dissociation_enthalpy_kcal_per_mol": 112.8}
{"substituent": "methyl", "molecule": "Cc1cccc2ccc(S)cc12", "product": "Cc1c[c]cc2ccc(S)cc12 + [H]", "bond_dissociation_enthalpy_kcal_per_mol": 112.8}
{"substituent": "acetamido", "molecule": "CC(=O)Nc1cccc2ccc(S)cc12", "product": "CC(=O)Nc1c[c]cc2ccc(S)cc12 + [H]", "bond_dissociation_enthalpy_kcal_per_mol": 112.9}
{"substituent": "benzyl", "molecule": "Sc1ccc2cccc(Cc3ccccc3)c2c1", "product": "Sc1ccc2c[c]cc(Cc3ccccc3)c2c1 + [H]", "bond_dissociation_enthalpy_kcal_per_mol": 112.9}
{"substituent": "vinyl", "molecule": "C=Cc1cccc2ccc(S)cc12", "product": "C=Cc1c[c]cc2ccc(S)cc12 + [H]", "bond_dissociation_enthalpy_kcal_per_mol": 112.9}
{"substituent": "phenyl", "molecule": "Sc1ccc2cccc(-c3ccccc3)c2c1", "product": "Sc1ccc2c[c]cc(-c3ccccc3)c2c1 + [H]", "bond_dissociation_enthalpy_kcal_per_mol": 112.9}
{"substituent": "hydroxy", "molecule": "Oc1cccc2ccc(S)cc12", "product": "Oc1c[c]cc2ccc(S)cc12 + [H]", "bond_dissociation_enthalpy_kcal_per_mol": 113.0}
{"substituent": "carbamoyl", "molecule": "NC(=O)c1cccc2ccc(S)cc12", "product": "NC(=O)c1c[c]cc2ccc(S)cc12 + [H]", "bond_dissociation_enthalpy_kcal_per_mol": 113.2}
{"substituent": "methylsulfonyl", "molecule": "CS(=O)(=O)c1cccc2ccc(S)cc12", "product": "CS(=O)(=O)c1c[c]cc2ccc(S)cc12 + [H]", "bond_dissociation_enthalpy_kcal_per_mol": 113.6}
{"substituent": "cyano", "molecule": "N#Cc1cccc2ccc(S)cc12", "product": "N#Cc1c[c]cc2ccc(S)cc12 + [H]", "bond_dissociation_enthalpy_kcal_per_mol": 113.8}